**Bonds broken and formed, computed (gas phase, 298.15 K, bond dissociation enthalpies in kJ/mol, ±2 kJ/mol)**

N=C(CC=O)C(F)F + methane, C → acetaldehyde, CC=O + CC(=N)C(F)F: ΔH 1.3 kJ/mol
  broken: C-C in N=C(CC=O)C(F)F 310.1, C-H in methane, C 438.0
  formed: C-C in acetaldehyde, CC=O 353.0, C-H in CC(=N)C(F)F 393.8

N=C(CCN)C1CO1 + water, O → N=C(O)CCN + ethylene oxide, C1CO1: ΔH 5.3 kJ/mol
  broken: C-C in N=C(CCN)C1CO1 398.9, O-H in water, O 496.4
  formed: C-O in N=C(O)CCN 455.2, C-H in ethylene oxide, C1CO1 434.8

N=C(CCO)C1CO1 + chloromethane, CCl → methane, C + N=C(CC(O)Cl)C1CO1: ΔH -45.3 kJ/mol
  broken: H-C in N=C(CCO)C1CO1 396.3, C-Cl in chloromethane, CCl 349.7
  formed: H-C in methane, C 438.0, C-Cl in N=C(CC(O)Cl)C1CO1 353.3

N=C(CN)C1CCC1 + hydrogen sulfide, S → NCS + N=CC1CCC1: ΔH 35.4 kJ/mol
  broken: C-C in N=C(CN)C1CCC1 341.7, S-H in hydrogen sulfide, S 380.5
  formed: C-S in NCS 288.9, C-H in N=CC1CCC1 397.9

N=C(CN)CO + ammonia, N → hydrazine, NN + CC(=N)CO: ΔH 109.8 kJ/mol
  broken: N-C in N=C(CN)CO 327.2, N-H in ammonia, N 448.6
  formed: N-N in hydrazine, NN 273.5, C-H in CC(=N)CO 392.5

N=C(CO)CCCl + methane, C → methanol, CO + CC(=N)CCCl: ΔH 21.6 kJ/mol
  broken: O-C in N=C(CO)CCCl 358.7, C-H in methane, C 438.0
  formed: O-C in methanol, CO 384.1, C-H in CC(=N)CCCl 391.0